Tautomers, calculated (gas phase, 298.15 K, ±0.3 kcal/mol)

| tautomer A | tautomer B | ΔH (A to B) (kcal/mol) | ΔG (A to B) (kcal/mol) | B at equilibrium (%) |
| --- | --- | --- | --- | --- |
| S=C1C=CC(Br)=NC1 | Sc1ccc(Br)nc1 | -23.3 | -23.5 | >99 |
| OC(O)=CC1C=N1 | O=C(O)CC1C=N1 | -20.2 | -20.8 | >99 |